Binding of pairs of molecules, calculated (isolated molecules, best geometry found, against the relaxed molecules far apart, ±0.4 kJ/mol):

pair: interaction energy (kJ/mol)
- C1=CCNC=C1 with CBr (bromomethane): -18.2
- C1CCOC1 (tetrahydrofuran) with CC(C)C (isobutane): -11.9
- C=C (ethylene) with CCl (chloromethane): -8.8
- [Cl-] (chloride) with OC=O: -114.3
- CC(=O)CCF with N (ammonia): -18.6
- OC[P@@H]CCl with CN (methylamine): -33.3
- CCCC (butane) with CC(=O)O (acetic acid): -10.7
- C#C[C@@H]1CCN1 with CC#N (acetonitrile): -21.1